**Bond strengths of COCCC(C)C(C)=O, calculated (isolated molecules, 298.15 K, from a machine-learned potential, ±2 kJ/mol)**

| bond | radicals formed | bond dissociation enthalpy (kJ/mol) |
| --- | --- | --- |
| C-H | [CH2]C(CCOC)C(C)=O + hydrogen atom ([H]) | 424 |
| C-H | COC[CH]C(C)C(C)=O + hydrogen atom ([H]) | 420 |
| C-H | [CH2]C(=O)C(C)CCOC + hydrogen atom ([H]) | 403 |
| C-H | [CH2]OCCC(C)C(C)=O + hydrogen atom ([H]) | 403 |
| C-H | CO[CH]CC(C)C(C)=O + hydrogen atom ([H]) | 401 |
| C-H | COCC[C](C)C(C)=O + hydrogen atom ([H]) | 376 |
| C-C | [CH2]OC + [CH2]C(C)C(C)=O | 370 |
| C-O | methoxy radical (C[O]) + [CH2]CC(C)C(C)=O | 364 |
| C-C | COCCC(C)[C]=O + methyl radical ([CH3]) | 354 |
| C-O | methyl radical ([CH3]) + CC(=O)C(C)CC[O] | 351 |
| C-C | C[CH]CCOC + acetyl radical (C[C]=O) | 347 |
| C-C | [CH2]COC + C[CH]C(C)=O | 340 |
| C-C | COCC[CH]C(C)=O + methyl radical ([CH3]) | 340 |